Computed enthalpies of homolysis (gas phase, 298.15 K, from a machine-learned potential, ±0.5 kcal/mol)

O=Cc1cc(CO)nc(C(=O)O)n1

bond,radicals formed,enthalpy of homolysis (kcal/mol)
C-H,O=Cc1cc([CH]O)nc(C(=O)O)n1 + [H],76.9
C-O,[CH2]c1cc(C=O)nc(C(=O)O)n1 + [OH],84.1
C-C,[CH]=O + O=C(O)c1n[c]cc(CO)n1,92.7
C-H,O=[C]c1cc(CO)nc(C(=O)O)n1 + [H],93.8
C-C,O=Cc1cc(CO)n[c]n1 + O=[C]O,98.5
C-C,O=Cc1c[c]nc(C(=O)O)n1 + [CH2]O,99.0
O-H,[O]Cc1cc(C=O)nc(C(=O)O)n1 + [H],106.7
C-O,O=[C]c1nc(C=O)cc(CO)n1 + [OH],109.6
O-H,[O]C(=O)c1nc(C=O)cc(CO)n1 + [H],110.4
C-H,O=Cc1[c]c(CO)nc(C(=O)O)n1 + [H],117.2

COC(=O)CSCC=O

bond,radicals formed,enthalpy of homolysis (kcal/mol)
C-S,COC(=O)C[S] + [CH2]C=O,68.2
C-S,[CH2]C(=O)OC + O=CC[S],69.9
C-C,[CH2]SCC(=O)OC + [CH]=O,76.7
C-H,COC(=O)CS[CH]C=O + [H],83.2
C-C,CO[C]=O + [CH2]SCC=O,85.6
C-O,[CH3] + [O]C(=O)CSCC=O,87.7
C-H,COC(=O)[CH]SCC=O + [H],88.2
C-H,COC(=O)CSC[C]=O + [H],89.1
C-O,C[O] + O=[C]CSCC=O,99.4
C-H,[CH2]OC(=O)CSCC=O + [H],99.7

c1nnc2nc[nH]c2n1

bond,radicals formed,enthalpy of homolysis (kcal/mol)
N-H,C1=Nc2nncnc2[N]1 + [H],110.6
C-H,[c]1nnc2nc[nH]c2n1 + [H],111.3
C-H,[c]1nc2nncnc2[nH]1 + [H],115.5

CN(CS)C(=O)CS(C)(=O)=O

bond,radicals formed,enthalpy of homolysis (kcal/mol)
C-S,[CH2]C(=O)N(C)CS + C[S](=O)=O,68.1
C-S,[CH2]N(C)C(=O)CS(C)(=O)=O + [SH],68.4
C-S,CN(CS)C(=O)C[S](=O)=O + [CH3],74.5
C-N,C[N]C(=O)CS(C)(=O)=O + [CH2]S,85.3
S-H,CN(C[S])C(=O)CS(C)(=O)=O + [H],88.3
C-C,CN([C]=O)CS + [CH2]S(C)(=O)=O,89.1
C-N,[CH3] + CS(=O)(=O)CC(=O)[N]CS,90.3
C-H,CN([CH]S)C(=O)CS(C)(=O)=O + [H],92.2
C-H,[CH2]N(CS)C(=O)CS(C)(=O)=O + [H],94.7
C-N,C[N]CS + CS(=O)(=O)C[C]=O,95.6
C-H,CN(CS)C(=O)[CH]S(C)(=O)=O + [H],101.2
C-H,[CH2]S(=O)(=O)CC(=O)N(C)CS + [H],104.9